## Reaction energies (calculated, gas phase, 298.15 K, from a machine-learned potential, ±0.9 kcal/mol)

reaction	type	ΔH (kcal/mol)	Gibbs energy of reaction (kcal/mol)	log10 K
O=C(NC1CCOC2CCC2C1)c1ccccn1 + hydrogen ([H][H]) = CCC1COCCC(NC(=O)c2ccccn2)C1	opening of the four-membered ring with hydrogen	-27.6	-20.2	14.8
O=C(NC1CCOC2CCC2C1)c1ccccn1 + nitric acid (O[N+](=O)[O-]) = O=C(NC1CCOC2CCC2C1)c1ncccc1[N+](=O)[O-] + water (O)	nitration of the aromatic ring with nitric acid	-20.2	-18.6	13.6
O=C(NC1CCOC2CCC2C1)c1ccccn1 + nitric acid (O[N+](=O)[O-]) = O=C(NC1CCOC2CCC2C1)c1ccc([N+](=O)[O-])cn1 + water (O)	nitration of the aromatic ring with nitric acid	-27.5	-25.9	19.0
O=C(NC1CCOC2CCC2C1)c1ccccn1 + chlorine (ClCl) = O=C(NC1CC2CCC2OCC1Cl)c1ccccn1 + hydrogen chloride (Cl)	chlorination of a saturated carbon	-30.3	-29.6	21.7
FC(F)(F)CCc1cccc(C(F)(F)F)c1 + methane (C) = Cc1cccc(CCC(F)(F)F)c1 + fluoroform (FC(F)F)	exchange of groups with methane	5.0	2.3	-1.7
FC(F)(F)CCc1cccc(C(F)(F)F)c1 + chlorine (ClCl) = FC(F)(F)CCc1ccc(Cl)c(C(F)(F)F)c1 + hydrogen chloride (Cl)	chlorination of the aromatic ring	-25.8	-25.0	18.3
FC(F)(F)CCc1cccc(C(F)(F)F)c1 + chlorine (ClCl) = FC(F)(F)CCc1cc(Cl)cc(C(F)(F)F)c1 + hydrogen chloride (Cl)	chlorination of the aromatic ring	-28.3	-27.7	20.3
FC(F)(F)CCc1cccc(C(F)(F)F)c1 + chlorine (ClCl) = FC(F)(F)CC(Cl)c1cccc(C(F)(F)F)c1 + hydrogen chloride (Cl)	chlorination of a saturated carbon	-26.6	-25.5	18.7
O=CCC(=O)C(F)F + hydrogen cyanide (C#N) = N#CC(O)CC(=O)C(F)F	addition of hydrogen cyanide to the carbonyl group	-15.2	-3.7	2.7
O=CCC(=O)C(F)F + methylamine (CN) = CN=CCC(=O)C(F)F + water (O)	imine formation with methylamine	-6.8	-5.3	3.9
O=CCC(=O)C(F)F + methanol (CO) = COC(O)(CC=O)C(F)F	addition of methanol to the carbonyl group	-16.2	-2.6	1.9
O=CCC(=O)C(F)F + water (O) = O=C(CC(O)O)C(F)F	hydration of the carbonyl group	-10.3	1.5	-1.1